Isomers, computed (isolated molecules, 298.15 K):

C7H7F2N (±0.5 kcal/mol)

isomer	enthalpy above the lowest of these (kcal/mol)
FCNc1cccc(F)c1	7.8
Nc1cccc(C(F)F)c1	0.0

C12H14N4O5 (±0.3 kcal/mol)

isomer	enthalpy above the lowest of these (kcal/mol)
OCCc1ccc(OCCOc2cnno2)nc1/C=N\O	2.2
OCCc1ccc(OCCOc2cnno2)nc1/C=N/O	0.0

C4H5F4NO (±0.5 kcal/mol)

isomer	enthalpy above the lowest of these (kcal/mol)
O=N[C@H](CC(F)F)C(F)F	53.1
O=N[C@H](CCF)C(F)(F)F	49.9
O=N[C@H](CF)CC(F)(F)F	47.2
N=C(CC(F)(F)F)OCF	0.0

C8H13F (±0.19 kcal/mol)

isomer	enthalpy above the lowest of these (kcal/mol)
C=C[C@@H]1CC[C@@H](F)CC1	0.0
C=C[C@@H]1CC[C@H](F)CC1	0.0

C9H8ClNO3 (±0.6 kcal/mol)

isomer	enthalpy above the lowest of these (kcal/mol)
O=[N+]([O-])c1ccc(CO/C=C\Cl)cc1	88.5
O=[N+]([O-])c1ccc([C@H]2O[C@@H]2CCl)cc1	87.3
O=C(Cc1ccc(Cl)cc1)C[N+](=O)[O-]	66.2
O=[N+]([O-])/C=C(\O)Cc1ccc(Cl)cc1	65.2
O=C(CCl)Cc1ccc([N+](=O)[O-])cc1	65.1
O=C(CCl)OC(=O)Cc1ccncc1	0.0

C6H11F2N (±0.4 kcal/mol)

isomer	enthalpy above the lowest of these (kcal/mol)
NC[C@H]1CC[C@@H]1C(F)F	19.0
CN1CC[C@H](C(F)F)C1	9.5
N[C@H]1CCC[C@@H]1C(F)F	0.0

C5H7FO2 (±0.18 kcal/mol)

isomer	enthalpy above the lowest of these (kcal/mol)
CC(=O)CO/C=C/F	0.3
CC(=O)CO/C=C\F	0.0

C6H12N2OS (±0.5 kcal/mol)

isomer	enthalpy above the lowest of these (kcal/mol)
CSN1CCN(C=O)CC1	29.9
CC(=O)N1CCN(S)CC1	25.6
CSN1CC[C@H](C(N)=O)C1	19.3
CS[C@H]1CCN(C(N)=O)C1	4.9
NC(=O)N1CCC(S)CC1	0.0